## Computed tautomeric equilibria (gas phase, 298.15 K, ±0.03 eV)

tautomer A                          tautomer B                          ΔH (A to B) (eV)  ΔG (A to B) (eV)
O=C(O)c1cccc(C(=O)C[N+](=O)[O-])c1  O=C(O)c1cccc(C(O)=C[N+](=O)[O-])c1  -0.029            0.017
O=C(O)c1cccc(C(=O)C[N+](=O)[O-])c1  O=C(O)c1cccc(C(O)=C=[N+]([O-])O)c1  1.936             1.923
O=C(O)c1cccc(C(=O)C[N+](=O)[O-])c1  O=C(O)c1cccc(C(=O)C=[N+]([O-])O)c1  0.120             0.170